## Computed bond lengths and angles of C=C/C=C(/O)Cc1cccs1 (gas phase, atoms numbered as in the SMILES, hydrogens last)

bond: length (Å)
C1=C2: 1.340
C2-C3: 1.448
C3=C4: 1.342
C4-O5: 1.366
C4-C6: 1.504
C6-C7: 1.501
C7:C8: 1.369
C8:C9: 1.424
C9:C10: 1.364
C10:S11: 1.713
S11:C7: 1.721
C1-H12: 1.082
C1-H13: 1.079
C2-H14: 1.083
C3-H15: 1.083
O5-H16: 0.963
C6-H17: 1.093
C6-H18: 1.087
C8-H19: 1.081
C9-H20: 1.079
C10-H21: 1.077

angle: value (degrees)
C1-C2-C3: 123.4
C2-C3-C4: 125.9
C3-C4-O5: 118.5
C3-C4-C6: 126.6
O5-C4-C6: 114.9
C4-C6-C7: 111.9
C6-C7-C8: 127.8
C6-C7-S11: 121.4
C8-C7-S11: 110.8
C7-C8-C9: 113.1
C8-C9-C10: 112.2
C9-C10-S11: 111.8
C10-S11-C7: 92.2